# Computed electron affinities of radicals (isolated molecules, 298.15 K, machine-learned potential, ±1.8 kJ/mol)

{"radical": "O=C(O)[C](O)Cl", "anion": "O=C(O)[C-](O)Cl", "electron_affinity_kj_per_mol": 161.3}